Enthalpies of homolysis of O=CCC(F)(F)F, calculated (gas phase, 298.15 K, machine-learned potential, ±1.8 kJ/mol):

bond	radicals formed	enthalpy of homolysis (kJ/mol)
C-C	[CH]=O + [CH2]C(F)(F)F	348
C-C	[CH2]C=O + F[C](F)F	380
C-F	O=CC[C](F)F + [F]	530
C-H	O=[C]CC(F)(F)F + [H]	377
C-H	O=C[CH]C(F)(F)F + [H]	405